Enthalpies of isomers, calculated (gas phase, 298.15 K)

C12H10N2OS (±1.1 kJ/mol)

isomer	ΔH relative to the lowest isomer listed (kJ/mol)
O=C1N[C@@H](c2ccncc2)[C@H]1c1cccs1	0
O=C1N[C@@H](c2ccncc2)[C@@H]1c1cccs1	0

C14H19NS (±1.1 kJ/mol)

isomer	ΔH relative to the lowest isomer listed (kJ/mol)
c1cc2c(cn1)CCC[C@@H]1SCCCC[C@H]21	7
c1cc2c(cn1)CCC[C@@H]1SCCCC[C@@H]21	0

C3H3N3O3 (±1.7 kJ/mol)

isomer	ΔH relative to the lowest isomer listed (kJ/mol)
O=[N+]([O-])c1cc(O)[nH]n1	247
O=[N+]([O-])c1c[nH]c(O)n1	169
O=[N+]([O-])c1nc(O)c[nH]1	187
Nc1cc([N+](=O)[O-])on1	334
Nc1cc([N+](=O)[O-])no1	326
O=[N+]([O-])c1cc(O)n[nH]1	233
C#CNC(=O)N[N+](=O)[O-]	371
Nc1nc([N+](=O)[O-])co1	207
N#CC/C(=N\O)[N+](=O)[O-]	387
Nc1coc([N+](=O)[O-])n1	253
[N-]=[N+]=CC(=O)C[N+](=O)[O-]	322
[N-]=[N+]=NC(=O)CC(=O)O	0

C8H9N11O2 (±1.3 kJ/mol)

isomer	ΔH relative to the lowest isomer listed (kJ/mol)
N#CON(c1ncn[nH]1)[C@@H](/C=N\c1c[nH]nn1)N/C=N\O	7
N#CON(c1ncn[nH]1)[C@@H](/C=N\c1c[nH]nn1)N/C=N/O	25
N#CON(c1ncn[nH]1)[C@@H](/C=N/c1c[nH]nn1)N/C=N\O	0
N#CON(c1ncn[nH]1)[C@@H](/C=N/c1c[nH]nn1)N/C=N/O	11

C14H23NS (±1.1 kJ/mol)

isomer	ΔH relative to the lowest isomer listed (kJ/mol)
C#C[C@@]1(C)N(C)[C@@H]2C[C@H](SC)CC[C@]21CC	41
C#C[C@@]1(C)N(C)[C@H]2C[C@@H](SC)CC[C@@]21CC	50
C#C[C@@]1(C)N(C)[C@@H]2C[C@@H](SC)CC[C@]21CC	47
C#C[C@@]1(C)N(C)[C@@H]2C[C@H](SC)CC[C@@]21CC	0

C17H26N2O4S (±4 kJ/mol)

isomer	ΔH relative to the lowest isomer listed (kJ/mol)
C[C@@H]1CCC[C@](O)([C@@H](CC(N)=O)C(=O)[C@@]2(C#N)CCC[C@H](O)C2)S1	0
O=S(=O)(CNC[C@@H]1C[C@@H]2CCCC[C@H]2O1)c1ccc(CCO)cn1	167
C[C@@H](/N=C/c1ccccc1)O[C@H]1C[C@@H](S(C)(=O)=O)C[C@@](C)(NO)C1	269

C13H13N3O5S (±4 kJ/mol)

isomer	ΔH relative to the lowest isomer listed (kJ/mol)
O=[N+]([O-])c1ccc(NS(=O)(=O)[C@@H]2CCc3cccnc3C2)o1	311
CC(C)(C)C#Cc1nonc1Oc1c(CO)csc1[N+](=O)[O-]	703
C#C[C@@]1(C(=O)Oc2nnsn2)CC[C@@H]2[C@@H](C(=O)O)COC[C@H]21	195
O=C(Oc1ccsc1)[C@H]1CCCC[C@H]1C(=O)Oc1nnno1	167
COC(=O)[C@@H](Oc1nccc(S(N)(=O)=O)n1)c1ccccc1	0

C5H9BO2S2 (±1.9 kJ/mol)

isomer	ΔH relative to the lowest isomer listed (kJ/mol)
C=C[C@@H](S)S/C=C\B(O)O	0
C=C[C@@H](S/C=C\S)B(O)O	4